Relaxed molecules, computed positions (Å). Atoms in the order of the SMILES, hydrogens last

CSc1cc(C(N)=O)[nH]n1:

17
CSc1cc(C(N)=O)[nH]n1
C -0.740 -2.723 -2.297
S 0.565 -1.487 -2.267
C 0.112 -0.613 -0.826
C 0.802 0.491 -0.283
C 0.069 0.832 0.836
C 0.175 1.866 1.885
N 1.231 2.708 1.783
O -0.660 1.940 2.770
N -0.960 -0.035 0.900
N -0.961 -0.929 -0.100
H -0.702 -3.338 -1.403
H -0.552 -3.333 -3.177
H -1.713 -2.246 -2.372
H 1.693 0.955 -0.666
H 1.947 2.568 1.098
H 1.367 3.384 2.511
H -1.673 -0.039 1.608

Bonds of each atom but hydrogen, with their lengths:
C1: S2 1.798, H11 1.086, H12 1.087, H13 1.086
S2: C1 1.798, C3 1.745
C3: S2 1.745, C4 1.411, N10 1.334
C4: C3 1.411, C5 1.380, H14 1.075
C5: C4 1.380, C6 1.477, N9 1.347
C6: C5 1.477, N7 1.354, O8 1.219
N7: C6 1.354, H15 1.001, H16 1.003
O8: C6 1.219
N9: C5 1.347, N10 1.341, H17 1.005
N10: C3 1.334, N9 1.341

Angles: C1–S2–C3 100°, S2–C3–C4 126°, S2–C3–N10 123°, C4–C3–N10 112°, C3–C4–C5 104°, C4–C5–C6 135°, C4–C5–N9 107°, C6–C5–N9 118°, C5–C6–N7 116°, C5–C6–O8 121°, N7–C6–O8 123°, C5–N9–N10 113°, C3–N10–N9 104°

C=CC(=O)/C=C\CO:

16
C=CC(=O)/C=C\CO
C 0.048 -3.096 -0.350
C 0.704 -2.014 0.071
C 0.154 -0.650 -0.150
O -0.919 -0.486 -0.718
C 0.971 0.470 0.356
C 0.517 1.719 0.545
C -0.882 2.202 0.256
O -1.169 2.245 -1.126
H -0.896 -2.988 -0.867
H 0.437 -4.090 -0.188
H 1.649 -2.096 0.590
H 1.995 0.237 0.616
H 1.217 2.444 0.942
H -1.599 1.566 0.783
H -0.996 3.218 0.627
H -1.233 1.319 -1.391

Bonds of each atom but hydrogen, with their lengths:
C1: C2 1.334, H9 1.082, H10 1.080
C2: C1 1.334, C3 1.487, H11 1.081
C3: C2 1.487, O4 1.225, C5 1.476
O4: C3 1.225
C5: C3 1.476, C6 1.342, H12 1.082
C6: C5 1.342, C7 1.508, H13 1.083
C7: C6 1.508, O8 1.412, H14 1.094, H15 1.088
O8: C7 1.412, H16 0.965

Angles: C1–C2–C3 121°, C2–C3–O4 121°, C2–C3–C5 116°, O4–C3–C5 123°, C3–C5–C6 125°, C5–C6–C7 126°, C6–C7–O8 113°

OCC/C(=C/C1CC1)C1CC1:

27
OCC/C(=C/C1CC1)C1CC1
O -0.835 3.128 0.160
C -0.791 2.510 1.435
C 0.303 1.451 1.515
C 0.048 0.335 0.539
C 0.775 0.232 -0.585
C 0.583 -0.732 -1.681
C 1.029 -0.332 -3.067
C 1.804 -1.364 -2.309
C -1.098 -0.569 0.857
C -0.950 -2.064 0.795
C -1.055 -1.379 2.128
H -0.758 2.429 -0.496
H -1.761 2.063 1.680
H -0.599 3.306 2.153
H 1.263 1.924 1.306
H 0.329 1.060 2.535
H 1.600 0.928 -0.718
H -0.300 -1.350 -1.627
H 0.425 -0.658 -3.899
H 1.471 0.647 -3.177
H 1.727 -2.394 -2.622
H 2.764 -1.079 -1.906
H -2.078 -0.186 0.599
H -1.793 -2.644 0.453
H 0.018 -2.450 0.516
H -0.153 -1.317 2.720
H -1.967 -1.491 2.694

Bonds of each atom but hydrogen, with their lengths:
O1: C2 1.418, H12 0.962
C2: O1 1.418, C3 1.525, H13 1.096, H14 1.089
C3: C2 1.525, C4 1.504, H15 1.090, H16 1.093
C4: C3 1.504, C5 1.343, C9 1.494
C5: C4 1.343, C6 1.472, H17 1.088
C6: C5 1.472, C7 1.510, C8 1.512, H18 1.079
C7: C6 1.510, C8 1.497, H19 1.079, H20 1.080
C8: C6 1.512, C7 1.497, H21 1.079, H22 1.079
C9: C4 1.494, C10 1.504, C11 1.508, H23 1.083
C10: C9 1.504, C11 1.502, H24 1.079, H25 1.079
C11: C9 1.508, C10 1.502, H26 1.081, H27 1.079

Angles: O1–C2–C3 112°, C2–C3–C4 111°, C3–C4–C5 121°, C3–C4–C9 116°, C5–C4–C9 123°, C4–C5–C6 127°, C5–C6–C7 118°, C5–C6–C8 119°, C7–C6–C8 59°, C6–C7–C8 60°, C6–C8–C7 60°, C4–C9–C10 121°, C4–C9–C11 119°, C10–C9–C11 60°, C9–C10–C11 60°, C9–C11–C10 60°